**Conformers, calculated (isolated molecules, atoms numbered as in the SMILES, hydrogens last, ±0.1 kcal/mol)**

O=C(N[C@@H]1NCC[C@@H]2CCC[C@@H]21)c1ccnnc1:

conformer: shape, ΔE (kcal/mol)
1: O1-C2-N3-C4 -4°; C2-N3-C4-N5 -72°; O1-C2-C13-C14 18°; N3 on C4 equatorial; C9 on C8 equatorial; C11 on C12 axial, 0.00
2: O1-C2-N3-C4 5°; C2-N3-C4-N5 -156°; O1-C2-C13-C14 -18°; N3 on C4 equatorial; C9 on C8 equatorial; C11 on C12 axial, 0.79
3: O1-C2-N3-C4 5°; C2-N3-C4-N5 -149°; O1-C2-C13-C14 9°; N3 on C4 equatorial; C9 on C8 equatorial; C11 on C12 axial, 1.00
4: O1-C2-N3-C4 7°; C2-N3-C4-N5 -157°; O1-C2-C13-C14 -163°; N3 on C4 equatorial; C9 on C8 equatorial; C11 on C12 axial, 1.72
5: O1-C2-N3-C4 -7°; C2-N3-C4-N5 -169°; O1-C2-C13-C14 20°; N3 on C4 equatorial; C9 on C8 equatorial; C11 on C12 axial, 2.42

O=C(N[C@@H]1NCC[C@H]2CCC[C@@H]21)c1ccnnc1:

1: O1-C2-N3-C4 -2°; C2-N3-C4-N5 -65°; O1-C2-C13-C14 -156°; N3 on C4 axial; C9 on C8 equatorial; C11 on C12 equatorial, 0.00
2: O1-C2-N3-C4 -1°; C2-N3-C4-N5 -64°; O1-C2-C13-C14 172°; N3 on C4 axial; C9 on C8 equatorial; C11 on C12 equatorial, 0.27
3: O1-C2-N3-C4 -1°; C2-N3-C4-N5 -136°; O1-C2-C13-C14 17°; N3 on C4 axial; C9 on C8 equatorial; C11 on C12 equatorial, 0.97
4: O1-C2-N3-C4 -1°; C2-N3-C4-N5 -141°; O1-C2-C13-C14 -161°; N3 on C4 axial; C9 on C8 equatorial; C11 on C12 equatorial, 1.86
5: O1-C2-N3-C4 -10°; C2-N3-C4-N5 -145°; O1-C2-C13-C14 15°; N3 on C4 axial; C9 on C8 equatorial; C11 on C12 equatorial, 2.38

O=C(N[C@@H]1NCC[C@H]2CCC[C@H]21)c1ccnnc1:

1: O1-C2-N3-C4 -1°; C2-N3-C4-N5 -152°; O1-C2-C13-C14 16°; N3 on C4 axial; C9 on C8 equatorial; C11 on C12 axial, 0.00
2: O1-C2-N3-C4 -1°; C2-N3-C4-N5 -155°; O1-C2-C13-C14 -157°; N3 on C4 axial; C9 on C8 equatorial; C11 on C12 axial, 0.84
3: O1-C2-N3-C4 6°; C2-N3-C4-N5 57°; O1-C2-C13-C14 20°; N3 on C4 equatorial; C9 on C8 axial; C11 on C12 equatorial; hydrogen bond N5-H···O1 2.29 Å, 1.40
4: O1-C2-N3-C4 -6°; C2-N3-C4-N5 -133°; O1-C2-C13-C14 14°, 1.87
5: O1-C2-N3-C4 -11°; C2-N3-C4-N5 -137°; O1-C2-C13-C14 -158°; N3 on C4 equatorial; C9 on C8 axial; C11 on C12 equatorial, 2.16

O=C(N[C@@H]1NCC[C@@H]2O[C@@H]3CSCC[C@H]3[C@@H]12)N1[C@@H]2NCN[C@@H]21:

1: O1-C2-N3-C4 0°; C2-N3-C4-N5 -122°; O1-C2-N17-C18 -40°, 0.00
2: O1-C2-N3-C4 -3°; C2-N3-C4-N5 -65°; O1-C2-N17-C18 -47°, 0.33
3: O1-C2-N3-C4 -11°; C2-N3-C4-N5 -69°; O1-C2-N17-C18 33°, 0.98
4: O1-C2-N3-C4 1°; C2-N3-C4-N5 64°; O1-C2-N17-C18 -38°, 2.44
5: O1-C2-N3-C4 -3°; C2-N3-C4-N5 -107°; O1-C2-N17-C18 14°, 2.82

O=C(N[C@@H]1NCCC[C@@H]1CO)[C@@H]1Cc2ccncc2C1:

1: O1-C2-N3-C4 8°; C2-N3-C4-N5 -64°; C8-C9-C10-O11 -53°; C9-C10-O11-H33 81°; O1-C2-C12-C13 -122°; N3 on C4 axial; C10 on C9 equatorial; hydrogen bond N3-H···O11 2.01 Å; hydrogen bond N5-H···O1 2.29 Å, 0.00
2: O1-C2-N3-C4 9°; C2-N3-C4-N5 -152°; C8-C9-C10-O11 -75°; C9-C10-O11-H33 -17°; O1-C2-C12-C13 31°; N3 on C4 equatorial; C10 on C9 axial; hydrogen bond O11-H···N5 1.92 Å, 0.36
3: O1-C2-N3-C4 -3°; C2-N3-C4-N5 -65°; C8-C9-C10-O11 63°; C9-C10-O11-H33 66°; O1-C2-C12-C13 49°; N3 on C4 axial; C10 on C9 equatorial, 1.11
4: O1-C2-N3-C4 -7°; C2-N3-C4-N5 -145°; C8-C9-C10-O11 173°; C9-C10-O11-H33 80°; O1-C2-C12-C13 51°; hydrogen bond O11-H···O1 1.86 Å, 1.42
5: O1-C2-N3-C4 8°; C2-N3-C4-N5 -164°; C8-C9-C10-O11 57°; C9-C10-O11-H33 63°; O1-C2-C12-C13 33°; N3 on C4 equatorial; C10 on C9 axial, 2.98

O=C(N[C@@H]1NCCC[C@@H]1CO)[C@H]1Cc2ccncc2C1:

1: O1-C2-N3-C4 -7°; C2-N3-C4-N5 -140°; C8-C9-C10-O11 176°; C9-C10-O11-H33 80°; O1-C2-C12-C13 105°; N3 on C4 axial; C10 on C9 equatorial; hydrogen bond O11-H···O1 1.90 Å, 0.00
2: O1-C2-N3-C4 2°; C2-N3-C4-N5 -65°; C8-C9-C10-O11 -177°; C9-C10-O11-H33 -64°; O1-C2-C12-C13 108°; N3 on C4 axial; C10 on C9 equatorial, 0.23
3: O1-C2-N3-C4 2°; C2-N3-C4-N5 -65°; C8-C9-C10-O11 -178°; C9-C10-O11-H33 -176°; O1-C2-C12-C13 119°; N3 on C4 axial; C10 on C9 equatorial, 0.37
4: O1-C2-N3-C4 0°; C2-N3-C4-N5 -139°; C8-C9-C10-O11 62°; C9-C10-O11-H33 175°; O1-C2-C12-C13 -122°; N3 on C4 axial; C10 on C9 equatorial, 3.51
5: O1-C2-N3-C4 -8°; C2-N3-C4-N5 -169°; C8-C9-C10-O11 -68°; C9-C10-O11-H33 180°; O1-C2-C12-C13 -117°; N3 on C4 equatorial; C10 on C9 axial; hydrogen bond N5-H···O11 2.17 Å, 4.21